**Reaction enthalpies from bond strengths, computed (gas phase, 298.15 K, bond dissociation enthalpies in kJ/mol, machine-learned potential, ±2 kJ/mol)**

CC(=O)Cc1cc(B(O)O)no1 + chloromethane (CCl) -> methane (C) + CC(=O)C(Cl)c1cc(B(O)O)no1; broken H-C in CC(=O)Cc1cc(B(O)O)no1 346.7, C-Cl in chloromethane (CCl) 349.7; formed H-C in methane (C) 438.0, C-Cl in CC(=O)C(Cl)c1cc(B(O)O)no1 259.5; ΔH 696.4 - 697.5 = -1.1 kJ/mol